Isomers (calculated, gas phase, 298.15 K)

C4H5NO4 (±0.8 kJ/mol)

isomer              relative enthalpy (kJ/mol)
O=C(O)CC(=O)/N=C\O  0
O=C(O)CC(=O)/N=C/O  11

C10H9BrO (±2 kJ/mol)

isomer                      relative enthalpy (kJ/mol)
CCc1ccc2cc(Br)oc2c1         0
O=C[C@@H](Br)/C=C/c1ccccc1  43
O=CC/C=C/c1cccc(Br)c1       44
Br/C=C/C=C/C=C/c1ccco1      152
BrC=C=CCOc1ccccc1           186
C#C[C@@H](Br)COc1ccccc1     187

C17H23ClN2O3S (±1.4 kJ/mol)

isomer                                               relative enthalpy (kJ/mol)
CC(C)c1cccc(NC(=O)CS)c1C(=O)N[C@@H]1CC[C@@H](Cl)CO1  0
CC(C)c1cccc(NC(=O)CS)c1C(=O)N[C@@H]1CC[C@H](Cl)CO1   11

C6H8O3 (±1.7 kJ/mol)

isomer              relative enthalpy (kJ/mol)
C/C(C=O)=C\CC(=O)O  0
C=C/C=C(\O)CC(=O)O  26
O=C(O)C=C=CCCO      104
O=C(O)CC=C=CCO      120
COC(=O)C=C=CCO      162
COC(=O)CC=C=CO      164

C18H28N4OS (±4 kJ/mol)

isomer                                                              relative enthalpy (kJ/mol)
CNc1ncnc(C[C@@H]2SCC[C@H]2C(=O)C2CCCCCCC2)n1                        0
CC(C)(C)CN(C[C@@H]1CCCC[C@@H]2OCC[C@@H]12)c1nnsc1C#N                184
C#C[C@@]12C[C@@](C=C)(NC)C[C@]1(NC)C[C@H](SC#CN)C[C@@H]2[C@@H](N)O  467

C7H10F2S (±0.8 kJ/mol)

isomer               relative enthalpy (kJ/mol)
CS/C=C(/C(F)F)C1CC1  0
CS/C=C(\C(F)F)C1CC1  4

C9H17FN2O2 (±1 kJ/mol)

isomer                                      relative enthalpy (kJ/mol)
CN(C)[C@@H]1CO[C@@H](NO)[C@]2(F)CC[C@H]12   0
CN(C)[C@@H]1CO[C@H](NO)[C@@]2(F)CC[C@@H]12  12
CN(C)[C@@H]1CO[C@@H](NO)[C@]2(F)CC[C@@H]12  39
CN(C)[C@@H]1CO[C@@H](NO)[C@@]2(F)CC[C@H]12  58

C7H15NO2S (±0.9 kJ/mol)

isomer                            relative enthalpy (kJ/mol)
CO[C@@H](N)[C@H]1CCC[C@H](O)S1    0
CO[C@@H](N)[C@@H]1CCC[C@H](O)S1   7
CO[C@@H](N)[C@H]1CCC[C@@H](O)S1   10
CO[C@@H](N)[C@@H]1CCC[C@@H](O)S1  10